## Electron affinities of radicals (calculated, isolated molecules, 298.15 K, ±0.5 kcal/mol)

radical: anion, electron affinity (kcal/mol)
N#Cc1ccc([S])nn1: N#Cc1ccc([S-])nn1, 81.6